# Bond strengths, calculated (gas phase, 298.15 K, some bonds left out, machine-learned potential, ±2 kJ/mol)

## Nc1ccc(-c2ccccc2)o1

bond,radicals formed,bond dissociation enthalpy (kJ/mol)
N-H,[NH]c1ccc(-c2ccccc2)o1 + hydrogen atom ([H]),317
C-N,amino radical ([NH2]) + [c]1ccc(-c2ccccc2)o1,466
C-H,Nc1ccc(-c2c[c]ccc2)o1 + hydrogen atom ([H]),471
C-H,Nc1ccc(-c2[c]cccc2)o1 + hydrogen atom ([H]),471
C-H,Nc1ccc(-c2cc[c]cc2)o1 + hydrogen atom ([H]),473
C-H,Nc1c[c]c(-c2ccccc2)o1 + hydrogen atom ([H]),499
C-H,Nc1[c]cc(-c2ccccc2)o1 + hydrogen atom ([H]),505
C-C,Nc1cc[c]o1 + phenyl radical ([c]1ccccc1),538

## Nc1ccc(C2CC2)o1

bond,radicals formed,bond dissociation enthalpy (kJ/mol)
N-H,[NH]c1ccc(C2CC2)o1 + hydrogen atom ([H]),323
C-H,Nc1ccc([C]2CC2)o1 + hydrogen atom ([H]),394
C-H,Nc1ccc(C2[CH]C2)o1 + hydrogen atom ([H]),456
C-N,amino radical ([NH2]) + [c]1ccc(C2CC2)o1,462
C-H,Nc1c[c]c(C2CC2)o1 + hydrogen atom ([H]),499
C-H,Nc1[c]cc(C2CC2)o1 + hydrogen atom ([H]),503
C-C,Nc1cc[c]o1 + [CH]1CC1,509

## Nc1ccc(C=O)o1

bond,radicals formed,bond dissociation enthalpy (kJ/mol)
N-H,[NH]c1ccc(C=O)o1 + hydrogen atom ([H]),335
C-H,Nc1ccc([C]=O)o1 + hydrogen atom ([H]),378
C-C,Nc1cc[c]o1 + formyl radical ([CH]=O),458
C-N,amino radical ([NH2]) + O=Cc1cc[c]o1,474
C-H,Nc1c[c]c(C=O)o1 + hydrogen atom ([H]),501
C-H,Nc1[c]cc(C=O)o1 + hydrogen atom ([H]),506

## Nc1ccc(N)o1

bond,radicals formed,bond dissociation enthalpy (kJ/mol)
N-H,[NH]c1ccc(N)o1 + hydrogen atom ([H]),306
C-N,amino radical ([NH2]) + Nc1cc[c]o1,462
C-H,Nc1[c]cc(N)o1 + hydrogen atom ([H]),489

## O=C(O)c1ccc(C(F)(F)F)o1

bond,radicals formed,bond dissociation enthalpy (kJ/mol)
C-O,O=[C]c1ccc(C(F)(F)F)o1 + hydroxyl radical ([OH]),457
O-H,[O]C(=O)c1ccc(C(F)(F)F)o1 + hydrogen atom ([H]),466
C-C,O=[C]O + FC(F)(F)c1cc[c]o1,469
C-C,O=C(O)c1cc[c]o1 + F[C](F)F,477
C-F,O=C(O)c1ccc([C](F)F)o1 + fluorine atom ([F]),488
C-H,O=C(O)c1c[c]c(C(F)(F)F)o1 + hydrogen atom ([H]),509
C-H,O=C(O)c1[c]cc(C(F)(F)F)o1 + hydrogen atom ([H]),509

## O=C(O)c1ccc(C2CC2)o1

bond,radicals formed,bond dissociation enthalpy (kJ/mol)
C-H,O=C(O)c1ccc([C]2CC2)o1 + hydrogen atom ([H]),403
C-O,O=[C]c1ccc(C2CC2)o1 + hydroxyl radical ([OH]),454
C-H,O=C(O)c1ccc(C2[CH]C2)o1 + hydrogen atom ([H]),460
O-H,[O]C(=O)c1ccc(C2CC2)o1 + hydrogen atom ([H]),461
C-C,O=[C]O + [c]1ccc(C2CC2)o1,478
C-H,O=C(O)c1c[c]c(C2CC2)o1 + hydrogen atom ([H]),503
C-H,O=C(O)c1[c]cc(C2CC2)o1 + hydrogen atom ([H]),504
C-C,O=C(O)c1cc[c]o1 + [CH]1CC1,515

## O=C(O)c1ccc(F)o1

bond,radicals formed,bond dissociation enthalpy (kJ/mol)
C-O,O=[C]c1ccc(F)o1 + hydroxyl radical ([OH]),453
O-H,[O]C(=O)c1ccc(F)o1 + hydrogen atom ([H]),464
C-C,O=[C]O + Fc1cc[c]o1,477
C-H,O=C(O)c1[c]cc(F)o1 + hydrogen atom ([H]),506
C-H,O=C(O)c1c[c]c(F)o1 + hydrogen atom ([H]),511
C-F,O=C(O)c1cc[c]o1 + fluorine atom ([F]),547

## O=C(O)c1ccc(O)o1

bond,radicals formed,bond dissociation enthalpy (kJ/mol)
O-H,[O]c1ccc(C(=O)O)o1 + hydrogen atom ([H]),293
C-O,O=[C]c1ccc(O)o1 + hydroxyl radical ([OH]),451
O-H,[O]C(=O)c1ccc(O)o1 + hydrogen atom ([H]),462
C-O,O=C(O)c1cc[c]o1 + hydroxyl radical ([OH]),501
C-H,O=C(O)c1[c]cc(O)o1 + hydrogen atom ([H]),504
C-H,O=C(O)c1c[c]c(O)o1 + hydrogen atom ([H]),510